Tautomers, calculated (isolated molecules, 298.15 K, from a machine-learned potential, ±0.7 kcal/mol):

tautomer A: tautomer B; ΔH (A to B) (kcal/mol); ΔG (A to B) (kcal/mol)
- C=CC1=NC(C(=O)OC)NC(OC(=C)O)=C1: CCc1cc(OC(C)=O)nc(C(=O)OC)n1; -51.2; -52.6
- C=CC1=NC(C(=O)OC)NC(OC(C)=O)=C1: CCc1cc(OC(C)=O)nc(C(=O)OC)n1; -30.1; -30.5
- C=C(O)OC1=CC(=CC)N=C(C(=O)OC)N1: CCc1cc(OC(C)=O)nc(C(=O)OC)n1; -41.2; -41.3
- C=CC1=CC(OC(=C)O)=NC(=C(O)OC)N1: CCc1cc(OC(C)=O)nc(C(=O)OC)n1; -63.3; -63.6
- CSc1cccc(N=C(O)CC2CC2)c1: CSc1cccc(NC(=O)CC2CC2)c1; -11.2; -11.4
- CSc1cccc(NC(O)=CC2CC2)c1: CSc1cccc(NC(=O)CC2CC2)c1; -23.4; -23.4
- C=C(O)Nc1cc(F)nc(CN)c1: CC(=O)Nc1cc(F)nc(CN)c1; -23.7; -24.3
- CC(O)=Nc1cc(F)nc(CN)c1: CC(=O)Nc1cc(F)nc(CN)c1; -10.2; -10.6
- C=C(O)N=c1cc(F)[nH]c(CN)c1: CC(=O)Nc1cc(F)nc(CN)c1; -37.4; -38.5
- CC(=O)N=c1cc(F)[nH]c(CN)c1: CC(=O)Nc1cc(F)nc(CN)c1; -19.7; -20.1
- CSN1CCC(=C(O)O)C1: CSN1CCC(C(=O)O)C1; -23.9; -22.9